Conformers (computed, isolated molecules, atoms numbered as in the SMILES, hydrogens last, from a machine-learned potential, ±0.1 kcal/mol)

O[C@@H]1CCN[C@H](F)C1:

conformer,shape,relative energy (kcal/mol)
1,H9-O1-C2-C3 87°; O1 on C2 axial; F7 on C6 axial,0.00
2,H9-O1-C2-C3 -180°; O1 on C2 equatorial; F7 on C6 equatorial,0.86
3,H9-O1-C2-C3 -61°; O1 on C2 axial; F7 on C6 axial,3.00

18
O[C@@H]1CCN[C@H](F)C1 conformer 1, 0.00 kcal/mol
O -0.8521 1.8036 0.6926
C 0.0534 1.2716 -0.2650
C -0.6561 0.3326 -1.2367
C -1.0949 -0.9382 -0.5236
N -0.0094 -1.6260 0.1763
C 0.7938 -0.7868 1.0043
F 0.0368 -0.4905 2.1528
C 1.2160 0.5433 0.3983
H -0.9062 1.1894 1.4293
H 0.4373 2.1336 -0.8104
H -1.5188 0.8453 -1.6622
H 0.0263 0.0836 -2.0545
H -1.5415 -1.6459 -1.2188
H -1.8612 -0.6953 0.2132
H 0.5719 -2.1647 -0.4477
H 1.6581 -1.3567 1.3417
H 1.6692 1.1706 1.1656
H 1.9775 0.3304 -0.3554

18
O[C@@H]1CCN[C@H](F)C1 conformer 2, 0.86 kcal/mol
O 1.0192 0.3324 -2.2283
C 0.1971 -0.0774 -1.1466
C -0.4560 1.1642 -0.5752
C -1.2758 0.8080 0.6636
N -0.5033 0.1027 1.6867
C 0.1056 -1.0756 1.1289
F 0.8605 -1.6740 2.1161
C 0.9962 -0.7991 -0.0681
H 1.4402 -0.4442 -2.6027
H -0.5905 -0.7482 -1.5140
H 0.3310 1.8740 -0.3090
H -1.0819 1.6332 -1.3348
H -2.1128 0.1639 0.3822
H -1.7019 1.7015 1.1143
H 0.2360 0.7081 2.0291
H -0.6962 -1.7687 0.8595
H 1.8264 -0.1643 0.2487
H 1.4060 -1.7364 -0.4504

18
O[C@@H]1CCN[C@H](F)C1 conformer 3, 3.00 kcal/mol
O -0.7331 -1.4816 -1.2132
C -1.0775 -0.5979 -0.1526
C -0.8969 0.8587 -0.5655
C 0.5775 1.1579 -0.7996
N 1.4092 0.8794 0.3667
C 1.2512 -0.4377 0.9066
F 1.9526 -1.3178 0.0951
C -0.1848 -0.9352 1.0312
H -1.3147 -1.2983 -1.9539
H -2.1175 -0.7708 0.1421
H -1.2904 1.5066 0.2232
H -1.4778 1.0591 -1.4695
H 0.9451 0.5410 -1.6188
H 0.7281 2.1987 -1.0801
H 1.2889 1.5715 1.0916
H 1.7343 -0.4574 1.8842
H -0.6120 -0.4639 1.9197
H -0.1821 -2.0123 1.1928

C=CC(=O)COc1ccccc1:

conformer,shape,relative energy (kcal/mol)
1,C1-C2-C3-O4 3°; C2-C3-C5-O6 25°; C3-C5-O6-C7 70°; C5-O6-C7-C8 0°,0.00
2,C1-C2-C3-O4 -170°; C2-C3-C5-O6 41°; C3-C5-O6-C7 67°; C5-O6-C7-C8 -177°,0.51
3,C1-C2-C3-O4 0°; C2-C3-C5-O6 7°; C3-C5-O6-C7 179°; C5-O6-C7-C8 -179°,0.75
4,C1-C2-C3-O4 -171°; C2-C3-C5-O6 53°; C3-C5-O6-C7 -178°; C5-O6-C7-C8 -1°,1.61